**Calculated conformers of C#C[C@]12CCN[C@H]1OCN[C@H]2NO (gas phase, atoms numbered as in the SMILES, hydrogens last, from a machine-learned potential, ±0.1 kcal/mol)**

{"conformer": "1", "shape": "N10-C11-N12-O13 64°; C11-N12-O13-H26 -126°; C2 on C3 equatorial; C4 on C3 axial; N6 on C7 equatorial; N12 on C11 equatorial", "energy_above_the_lowest_kcal_per_mol": 0.00}
{"conformer": "2", "shape": "N10-C11-N12-O13 -60°; C11-N12-O13-H26 -122°; C2 on C3 equatorial; C4 on C3 axial; N6 on C7 equatorial; N12 on C11 equatorial", "energy_above_the_lowest_kcal_per_mol": 1.16}
{"conformer": "3", "shape": "N10-C11-N12-O13 -56°; C11-N12-O13-H26 39°; C2 on C3 equatorial; C4 on C3 axial; N6 on C7 equatorial; N12 on C11 equatorial; hydrogen bond O13-H···N10 2.18 Å", "energy_above_the_lowest_kcal_per_mol": 1.88}
{"conformer": "4", "shape": "N10-C11-N12-O13 -60°; C11-N12-O13-H26 -123°; C2 on C3 equatorial; C4 on C3 axial; N6 on C7 equatorial; N12 on C11 equatorial", "energy_above_the_lowest_kcal_per_mol": 2.20}
{"conformer": "5", "shape": "N10-C11-N12-O13 73°; C11-N12-O13-H26 -101°", "energy_above_the_lowest_kcal_per_mol": 3.14}